Conformers of C#C[C@@H]1CCCCS1 (calculated, isolated molecules, atoms numbered as in the SMILES, hydrogens last, from a machine-learned potential, ±0.004 eV):

conformer: shape, relative energy (eV)
1: C2 on C3 axial, 0.000
2: C2 on C3 equatorial, 0.027
3: differs in other angles, 0.239
4: differs in other angles, 0.242
5: differs in other angles, 0.268